Electron affinities of radicals (calculated, gas phase, 298.15 K, from a machine-learned potential, ±0.6 kcal/mol)

| radical | anion | electron affinity (kcal/mol) |
| --- | --- | --- |
| CC(C)c1ccccc1OC1CCCCC1[O] | CC(C)c1ccccc1OC1CCCCC1[O-] | 54.2 |